## Computed conformers of CC(C)CC#CF (isolated molecules, atoms numbered as in the SMILES, hydrogens last, machine-learned potential, ±0.1 kcal/mol)

conformer	shape	energy above the lowest (kcal/mol)
1	C1-C2-C4-C5 -63°	0.00
2	C1-C2-C4-C5 62°	0.11